Reaction enthalpies from bond strengths, computed (isolated molecules, 298.15 K, bond dissociation enthalpies in kcal/mol, ±0.5 kcal/mol)

Nc1ccc(C(=O)O)nn1 + chlorine, ClCl → Nc1nnc(C(=O)O)cc1Cl + hydrogen chloride, Cl: ΔH -28.8 kcal/mol
  broken: C-H in Nc1ccc(C(=O)O)nn1 111.9, Cl-Cl in chlorine, ClCl 57.8
  formed: C-Cl in Nc1nnc(C(=O)O)cc1Cl 95.5, H-Cl in hydrogen chloride, Cl 103.0

Nc1ccc(C=O)nn1 + ammonia, N → NC(=O)c1ccc(N)nn1 + hydrogen, [H][H]: ΔH -8.2 kcal/mol
  broken: C-H in Nc1ccc(C=O)nn1 93.7, N-H in ammonia, N 107.2
  formed: C-N in NC(=O)c1ccc(N)nn1 105.0, H-H in hydrogen, [H][H] 104.1

Nc1ccc(CO)nn1 + hydrogen, [H][H] → Cc1ccc(N)nn1 + water, O: ΔH -21.0 kcal/mol
  broken: C-O in Nc1ccc(CO)nn1 84.2, H-H in hydrogen, [H][H] 104.1
  formed: C-H in Cc1ccc(N)nn1 90.7, O-H in water, O 118.6

Nc1ccc(Cc2ccccc2)nn1 + hydrogen sulfide, S → thiophenol, Sc1ccccc1 + Cc1ccc(N)nn1: ΔH 4.7 kcal/mol
  broken: C-C in Nc1ccc(Cc2ccccc2)nn1 92.1, S-H in hydrogen sulfide, S 90.9
  formed: C-S in thiophenol, Sc1ccccc1 87.6, C-H in Cc1ccc(N)nn1 90.7